**Calculated isomers of C9H13N (gas phase, 298.15 K, ±0.02 eV)**

isomer,relative enthalpy (eV)
Cc1cnccc1C(C)C,0.000
CCc1ccncc1CC,0.039
CCc1cncc(CC)c1,0.039
Cc1ccncc1C(C)C,0.012